Bond dissociation enthalpy by substituent, calculated (gas phase, 298.15 K, ±0.5 kcal/mol)

substituent: molecule; product; bond dissociation enthalpy (kcal/mol)
trimethylsilyl: C[Si](C)(C)C(O)CCO; C[Si](C)(C)C(O)[CH]CO + [H]; 97.7
tert-butyl: CC(C)(C)C(O)CCO; CC(C)(C)C(O)[CH]CO + [H]; 100.4
chloro: OCCC(O)Cl; OC[CH]C(O)Cl + [H]; 100.7
fluoromethyl: OCCC(O)CF; OC[CH]C(O)CF + [H]; 100.8
H: OCCCO; OC[CH]CO + [H]; 101.0
2-oxopropyl: CC(=O)CC(O)CCO; CC(=O)CC(O)[CH]CO + [H]; 101.2
4-methoxyphenyl: COc1ccc(C(O)CCO)cc1; COc1ccc(C(O)[CH]CO)cc1 + [H]; 101.4
amino: NC(O)CCO; NC(O)[CH]CO + [H]; 101.8
hydroxy: OCCC(O)O; OC[CH]C(O)O + [H]; 102.4

formyl: N#CCOC(=O)C(O)C=O; N#CC[O] + O=[C]C(O)C=O; 98.8
acetyl: CC(=O)C(O)C(=O)OCC#N; CC(=O)C(O)[C]=O + N#CC[O]; 99.3
carboxy: N#CCOC(=O)C(O)C(=O)O; N#CC[O] + O=[C]C(O)C(=O)O; 99.5
methoxycarbonyl: COC(=O)C(O)C(=O)OCC#N; COC(=O)C(O)[C]=O + N#CC[O]; 99.5
tert-butyl: CC(C)(C)C(O)C(=O)OCC#N; CC(C)(C)C(O)[C]=O + N#CC[O]; 100.1
carbamoyl: N#CCOC(=O)C(O)C(N)=O; N#CC[O] + NC(=O)C(O)[C]=O; 100.1
mercapto: N#CCOC(=O)C(O)S; N#CC[O] + O=[C]C(O)S; 100.1
dimethylamino: CN(C)C(O)C(=O)OCC#N; CN(C)C(O)[C]=O + N#CC[O]; 100.2
nitro: N#CCOC(=O)C(O)[N+](=O)[O-]; N#CC[O] + O=[C]C(O)[N+](=O)[O-]; 100.3
ethynyl: C#CC(O)C(=O)OCC#N; C#CC(O)[C]=O + N#CC[O]; 100.4
acetoxy: CC(=O)OC(O)C(=O)OCC#N; CC(=O)OC(O)[C]=O + N#CC[O]; 100.5
hydroxy: N#CCOC(=O)C(O)O; N#CC[O] + O=[C]C(O)O; 100.5
methyl: CC(O)C(=O)OCC#N; CC(O)[C]=O + N#CC[O]; 100.6
fluoro: N#CCOC(=O)C(O)F; N#CC[O] + O=[C]C(O)F; 100.6
H: N#CCOC(=O)CO; N#CC[O] + O=[C]CO; 100.7
ethyl: CCC(O)C(=O)OCC#N; CCC(O)[C]=O + N#CC[O]; 100.8
trifluoromethyl: N#CCOC(=O)C(O)C(F)(F)F; N#CC[O] + O=[C]C(O)C(F)(F)F; 100.9
bromo: N#CCOC(=O)C(O)Br; N#CC[O] + O=[C]C(O)Br; 101.0
amino: N#CCOC(=O)C(N)O; N#CC[O] + NC(O)[C]=O; 101.0
methylthio: CSC(O)C(=O)OCC#N; CSC(O)[C]=O + N#CC[O]; 101.1
chloro: N#CCOC(=O)C(O)Cl; N#CC[O] + O=[C]C(O)Cl; 101.1
cyano: N#CCOC(=O)C(O)C#N; N#CC[O] + N#CC(O)[C]=O; 101.1
cyclopropyl: N#CCOC(=O)C(O)C1CC1; N#CC[O] + O=[C]C(O)C1CC1; 101.3
acetamido: CC(=O)NC(O)C(=O)OCC#N; CC(=O)NC(O)[C]=O + N#CC[O]; 101.3
phenyl: N#CCOC(=O)C(O)c1ccccc1; N#CC[O] + O=[C]C(O)c1ccccc1; 101.3
methoxy: COC(O)C(=O)OCC#N; COC(O)[C]=O + N#CC[O]; 101.4
isopropyl: CC(C)C(O)C(=O)OCC#N; CC(C)C(O)[C]=O + N#CC[O]; 101.4
aminomethyl: N#CCOC(=O)C(O)CN; N#CC[O] + NCC(O)[C]=O; 101.5
methylsulfonyl: CS(=O)(=O)C(O)C(=O)OCC#N; CS(=O)(=O)C(O)[C]=O + N#CC[O]; 101.7
hydroxymethyl: N#CCOC(=O)C(O)CO; N#CC[O] + O=[C]C(O)CO; 101.8
benzyl: N#CCOC(=O)C(O)Cc1ccccc1; N#CC[O] + O=[C]C(O)Cc1ccccc1; 102.0